Calculated geometry (isolated molecules, Å, at the energy minimum):

28
C9H15NO3
H -0.181 0.742 4.736
C 0.333 0.587 2.534
O -0.210 -0.003 -4.414
C 1.354 -0.561 2.368
N -0.570 0.408 -0.882
H -1.740 -0.953 -5.448
H -0.243 -0.572 -6.345
H -0.432 1.731 -2.504
H 2.150 -0.093 4.351
C -0.654 -0.933 -5.411
H -0.821 -0.679 3.886
O 0.461 2.166 0.066
H -0.284 -1.930 -5.185
O -1.293 -1.232 -2.877
C 0.006 0.030 3.936
H -1.320 -0.227 1.424
C -0.611 -0.283 -3.174
C -0.785 0.720 1.521
H 1.412 -1.705 4.326
H -1.501 1.475 1.853
H 0.993 0.756 -2.238
C 1.366 -0.703 3.906
C -0.240 1.174 0.185
H 0.888 -1.430 1.898
H 2.291 -0.340 1.861
C -0.097 0.740 -2.196
H 0.860 1.537 2.614
H -1.131 -0.422 -0.790
SMILES: COC(=O)CNC(=O)CC1CCC1

23
C6H12N2O3
C 0.724 -0.977 -1.192
O 1.012 0.190 -1.098
C 1.418 -0.971 -3.416
H 1.516 -1.696 -4.215
O -2.146 -0.430 -0.054
C -1.394 -0.282 0.893
H 1.175 2.565 1.796
N 0.644 1.725 1.617
H 2.383 -0.544 -3.160
H -2.662 0.998 1.987
C -0.790 2.021 1.655
H 0.907 1.402 0.692
H -1.292 0.372 2.933
H 0.736 -0.174 -3.699
H 0.435 -0.648 1.655
C -1.601 0.761 1.963
H -0.972 2.742 2.450
O 0.884 -1.699 -2.302
N -0.269 -1.047 1.052
H -1.159 2.459 0.723
H 0.946 -2.527 0.246
C 0.169 -1.831 -0.068
H -0.664 -2.408 -0.459
SMILES: COC(=O)CNC(=O)CCN

22
C6H11NO4
H -4.022 -2.244 0.296
N 0.216 1.380 0.703
O -2.645 -0.800 0.582
O 2.378 -0.678 0.343
H 2.315 1.957 -1.761
C 2.102 1.457 -0.819
H 3.672 0.008 -1.052
H -2.581 -2.389 -0.751
H 2.114 -0.508 -1.707
C 2.598 0.009 -0.875
H -1.825 1.568 0.384
H 2.611 1.977 -0.008
C -1.133 0.959 0.959
C 0.611 1.463 -0.609
H -1.369 1.079 2.015
H 1.468 -1.002 0.342
O -0.472 -1.286 0.339
C -2.943 -2.165 0.249
O -0.196 1.480 -1.520
H 0.927 1.066 1.344
C -1.352 -0.495 0.583
H -2.473 -2.836 0.962
SMILES: COC(=O)CNC(=O)CCO

18
C5H8FNO3
C 1.271 0.017 0.471
H -3.534 0.806 -1.993
N -0.923 -0.029 -0.485
C -2.917 -0.080 -1.861
H -0.453 -0.822 1.399
H -0.457 0.924 1.324
O 1.977 0.069 1.600
H 3.709 -0.836 0.897
H -0.396 -0.065 -1.342
O 1.752 -0.031 -0.633
F -1.981 -0.126 -2.880
C -0.206 0.026 0.759
O -2.960 0.026 0.505
H -3.538 -0.970 -1.916
H 3.699 0.935 0.830
H 3.823 0.109 2.409
C 3.400 0.069 1.413
C -2.266 -0.022 -0.497
SMILES: COC(=O)CNC(=O)CF

25
C7H12N2O4
C -2.035 0.042 1.704
O 1.894 1.873 -1.671
C 3.229 1.357 -1.615
C 0.979 1.117 -1.057
H -0.463 -3.910 0.147
C -0.089 -3.024 0.652
H -0.453 -1.195 2.364
H -0.687 1.740 -2.229
H 3.274 0.378 -2.085
H 0.775 -2.648 0.105
C -1.313 1.152 0.956
C -1.147 -1.958 0.616
H -0.336 2.776 -0.847
H -2.203 0.366 2.726
N -1.373 1.035 -0.399
N -1.214 -1.156 1.710
H -2.982 -0.201 1.228
O 1.221 0.077 -0.500
H 0.216 -3.276 1.665
O -1.895 -1.809 -0.343
C -0.399 1.743 -1.179
H 3.556 1.275 -0.582
O -0.696 2.032 1.529
H 3.840 2.071 -2.155
H -1.699 0.138 -0.740
SMILES: COC(=O)CNC(=O)CNC(C)=O